# Geometry (calculated, gas phase, Å, at the energy minimum)

13
C5H6O2
C -0.062 -1.046 -0.548
H 1.439 -2.502 -0.440
O 1.285 -0.776 1.393
C -0.266 0.942 1.035
O -1.550 1.199 0.464
C -0.447 1.964 -0.003
H 0.270 -2.651 -1.877
H -0.138 1.249 2.065
H -0.134 1.746 -1.017
H -0.448 3.006 0.288
C 0.583 -2.129 -0.985
H -0.927 -0.647 -1.059
C 0.395 -0.354 0.683

Structure: C=CC(=O)[C@H]1CO1

16
C6H8O2
H -1.419 0.665 -0.657
O -1.577 0.928 1.443
C 0.842 0.571 0.929
C -0.323 1.500 1.070
H 2.004 -0.919 -1.090
H 0.481 -1.807 -2.774
C 0.575 -0.882 0.586
H -0.085 2.450 1.532
H -0.470 -1.135 0.752
H -1.993 2.325 -0.099
H -0.881 -1.868 -1.527
C 0.976 -1.150 -0.836
C 0.148 -1.630 -1.762
C -1.439 1.421 0.118
O 1.966 1.004 1.052
H 1.194 -1.473 1.263

Structure: C=CCC(=O)[C@H]1CO1